**Effects of one substituent (computed, gas phase, 298.15 K, ±0.6 kcal/mol)**

**Bond dissociation enthalpy**

substituent: molecule; product; bond dissociation enthalpy (kcal/mol)
tert-butyl: CC(C)(C)c1ccccc1CO; CC(C)(C)c1[c]cccc1CO + [H]; 109.6
acetyl: CC(=O)c1ccccc1CO; CC(=O)c1[c]cccc1CO + [H]; 111.3
carbamoyl: NC(=O)c1ccccc1CO; NC(=O)c1[c]cccc1CO + [H]; 111.3
isopropyl: CC(C)c1ccccc1CO; CC(C)c1[c]cccc1CO + [H]; 111.6
aminomethyl: NCc1ccccc1CO; NCc1[c]cccc1CO + [H]; 112.3
formyl: O=Cc1ccccc1CO; O=Cc1[c]cccc1CO + [H]; 113.1
methylsulfonyl: CS(=O)(=O)c1ccccc1CO; CS(=O)(=O)c1[c]cccc1CO + [H]; 114.1
hydroxy: OCc1ccccc1O; OCc1ccc[c]c1O + [H]; 114.7

methylthio: COC(O)(CSC)c1ccc(C)cc1; CO[C](O)c1ccc(C)cc1 + [CH2]SC; 75.3
acetyl: COC(O)(CC(C)=O)c1ccc(C)cc1; CO[C](O)c1ccc(C)cc1 + [CH2]C(C)=O; 77.5
H: COC(C)(O)c1ccc(C)cc1; CO[C](O)c1ccc(C)cc1 + [CH3]; 80.6
trifluoromethyl: COC(O)(CC(F)(F)F)c1ccc(C)cc1; CO[C](O)c1ccc(C)cc1 + [CH2]C(F)(F)F; 80.9
cyanomethyl: COC(O)(CCC#N)c1ccc(C)cc1; CO[C](O)c1ccc(C)cc1 + [CH2]CC#N; 82.2
hydroxymethyl: COC(O)(CCO)c1ccc(C)cc1; CO[C](O)c1ccc(C)cc1 + [CH2]CO; 83.1

**Proton affinity**

substituent: molecule; product; proton affinity (kcal/mol)
fluoromethyl: O=C(NCF)NCc1ccccc1; [OH+]=C(NCF)NCc1ccccc1; 217.7
methoxycarbonyl: COC(=O)NC(=O)NCc1ccccc1; COC(=O)NC(=[OH+])NCc1ccccc1; 218.7
H: NC(=O)NCc1ccccc1; NC(=[OH+])NCc1ccccc1; 219.5
4-fluorophenyl: O=C(NCc1ccccc1)Nc1ccc(F)cc1; [OH+]=C(NCc1ccccc1)Nc1ccc(F)cc1; 223.2
methoxymethyl: COCNC(=O)NCc1ccccc1; COCNC(=[OH+])NCc1ccccc1; 223.9
allyl: C=CCNC(=O)NCc1ccccc1; C=CCNC(=[OH+])NCc1ccccc1; 225.0
benzyl: O=C(NCc1ccccc1)NCc1ccccc1; [OH+]=C(NCc1ccccc1)NCc1ccccc1; 226.6
4-aminophenyl: Nc1ccc(NC(=O)NCc2ccccc2)cc1; Nc1ccc(NC(=[OH+])NCc2ccccc2)cc1; 230.3